Acidities of Sc1ccnc(Br)n1 (computed, gas phase, 298.15 K, from a machine-learned potential, ±0.5 kcal/mol)

{"ion_formed": "[S-]c1ccnc(Br)n1", "atom": "S", "deprotonation_enthalpy_kcal_per_mol": 323.8}